## Geometry, calculated (isolated molecules, Å, at the energy minimum)

### OB(O)c1cc(C2CCC2)no1, C7H10BNO3

Rotational constants (GHz): 2.478, 0.438, 0.395

22
OB(O)c1cc(C2CCC2)no1 C7H10BNO3
N -0.9754 1.7152 -0.2242
O 2.6966 3.6733 -1.0357
B 2.6236 2.3507 -0.7358
H 4.5346 2.1055 -0.8721
O 0.1606 2.4658 -0.4975
C -0.5600 0.4887 -0.0176
H -2.2391 -1.9097 -1.4012
C -1.8266 -2.6829 0.6997
H 1.8360 4.0976 -1.0450
H -1.7591 -1.2358 2.4544
H -2.8980 -2.7986 0.8539
H 1.4841 -0.4655 -0.0354
H -1.3444 -3.6507 0.8080
C -1.2691 -1.5002 1.5207
C 1.2533 1.6628 -0.4477
C -1.5305 -1.8686 -0.5778
H -2.5298 -0.1616 0.3431
H -0.5298 -2.0784 -0.9554
H -0.1993 -1.6120 1.6968
C -1.5294 -0.5891 0.2956
C 0.8560 0.4000 -0.1472
O 3.7459 1.5936 -0.6798

### Cc1ccc([C@H]2CC[C@H](CCO)C2)cc1, C14H20O

Rotational constants (GHz): 1.181, 0.279, 0.245

35
Cc1ccc([C@H]2CC[C@H](CCO)C2)cc1 C14H20O
H -0.0214 0.9560 3.3950
C -0.8552 1.3810 1.4429
C 0.3181 -1.7564 3.2085
C 0.4669 2.1806 -3.0131
H -1.6856 0.3909 3.2197
C 0.1893 1.1039 -0.8577
H 1.7461 -2.8081 1.9929
H 1.1788 1.8170 0.8616
C -0.1781 -0.7914 2.1450
H 0.1792 1.8252 -5.6434
C -0.8175 0.1731 -2.8568
H 1.0941 -1.2690 3.8066
H -0.9698 -1.2857 1.5753
H -0.6745 0.2837 -5.5483
H -1.4112 -0.6028 -3.3235
C -0.5785 0.1229 -1.4906
H 0.8857 2.9887 -3.5996
H 1.2386 -3.6820 3.4472
H -0.9902 -0.6937 -0.9096
H -0.9571 2.4461 1.6462
C -0.3031 1.2068 -3.6416
C -0.5986 1.2788 -5.1131
H 1.3144 2.8971 -1.1775
H 1.8451 -0.1837 1.7090
C 0.7091 2.1290 -1.6427
C 0.9031 -0.3113 1.1688
H -1.7316 1.0711 0.8704
O -0.1342 -3.6806 1.8898
C -0.7391 0.5179 2.6940
H 1.0864 -1.0211 0.3633
H -1.5448 1.7905 -5.2934
H 0.2216 -4.4912 1.5246
C 0.4235 1.0648 0.6286
C 0.8915 -3.0350 2.6371
H -0.5007 -2.0132 3.8844